Computed isomers (isolated molecules, 298.15 K)

C7H12BrNO (±0.8 kJ/mol):

isomer	relative enthalpy (kJ/mol)
C=C[C@@H](Br)O/C=C/N(C)C	0
C=C[C@@H](Br)O/C=C\N(C)C	2

C11H15N (±0.9 kJ/mol):

isomer	relative enthalpy (kJ/mol)
N[C@@H]1CCC[C@H]1c1ccccc1	0
N[C@@H]1CCC[C@@H]1c1ccccc1	2

C10H16N8O4S2 (±1.4 kJ/mol):

isomer	relative enthalpy (kJ/mol)
CC(=O)[C@@H]([C@@H](CO)C(C)(C)n1cnnn1)S(=O)(=O)Nc1nnns1	0
CC(=O)[C@@H]([C@H](CO)C(C)(C)n1cnnn1)S(=O)(=O)Nc1nnns1	3

C8H12N6O4 (±3 kJ/mol):

isomer	relative enthalpy (kJ/mol)
NCCCO[C@@H](c1nncc(/C=N/O)n1)[N+](=O)[O-]	566
COC(=O)n1ncc(N(C(C)=O)C(N)=O)c1NN	0

C9H10O3S (±1 kJ/mol):

isomer	relative enthalpy (kJ/mol)
O=C(O)C/C=C\OCc1cccs1	0
O=C(O)C/C=C/OCc1cccs1	0

C6H11ClFNS (±0.8 kJ/mol):

isomer	relative enthalpy (kJ/mol)
CN[C@@]1(F)CCSC[C@@H]1Cl	14
CN[C@@]1(F)CCSC[C@H]1Cl	0